## Bond strengths (computed, gas phase, 298.15 K, some bonds left out, ±1.8 kJ/mol)

### O=C1NCC1F

bond: radicals formed; bond dissociation enthalpy (kJ/mol)
C-F: O=C1[CH]CN1 + [F]; 459
N-H: O=C1[N]CC1F + [H]; 454
C-H: O=C1N[CH]C1F + [H]; 410
C-H: O=C1NC[C]1F + [H]; 414

### OC(O)CBr

C-O: [OH] + O[CH]CBr; 399
C-C: O[CH]O + [CH2]Br; 380
C-Br: [CH2]C(O)O + [Br]; 300
O-H: [O]C(O)CBr + [H]; 454
C-H: OC(O)[CH]Br + [H]; 423

### CC(=O)N=CF

C-C: [CH3] + O=[C]N=CF; 364
C-N: C[C]=O + [N]=CF; 353
C-F: [CH]=NC(C)=O + [F]; 499
C-H: [CH2]C(=O)N=CF + [H]; 406
C-H: CC(=O)N=[C]F + [H]; 440

### CO[SiH2]C(C)(C)C

C-O: [CH3] + CC(C)(C)[SiH2][O]; 390
O-Si: C[O] + CC(C)(C)[SiH2]; 481
C-Si: CO[SiH2] + C[C](C)C; 348
C-C: CO[SiH2][C](C)C + [CH3]; 348
C-H: [CH2]O[SiH2]C(C)(C)C + [H]; 404
Si-H: CO[SiH]C(C)(C)C + [H]; 391
C-H: [CH2]C(C)(C)[SiH2]OC + [H]; 414

### CC1NCNCC1C#N

C-C: [CH3] + N#CC1[CH]NCNC1; 354
C-C: CC1[CH]CNCN1 + [C]#N; 510
C-H: [CH2]C1NCNCC1C#N + [H]; 425
C-H: C[C]1NCNCC1C#N + [H]; 383
N-H: CC1[N]CNCC1C#N + [H]; 407
C-H: CC1N[CH]NCC1C#N + [H]; 388
N-H: CC1NC[N]CC1C#N + [H]; 407
C-H: CC1NCN[CH]C1C#N + [H]; 388
C-H: CC1NCNC[C]1C#N + [H]; 386

### NCC(O)CO

C-N: [NH2] + [CH2]C(O)CO; 372
C-C: [CH2]N + O[CH]CO; 343
C-O: NC[CH]CO + [OH]; 415
C-C: NC[CH]O + [CH2]O; 355
C-O: [CH2]C(O)CN + [OH]; 406
N-H: [NH]CC(O)CO + [H]; 424
C-H: N[CH]C(O)CO + [H]; 393
C-H: NC[C](O)CO + [H]; 394
O-H: NCC([O])CO + [H]; 453
C-H: NCC(O)[CH]O + [H]; 399
O-H: NCC(O)C[O] + [H]; 445